## Enthalpies of isomers, computed (isolated molecules, 298.15 K)

### C9H9FN2O (±0.2 kcal/mol)

| isomer | relative enthalpy (kcal/mol) |
| --- | --- |
| N[C@@H]1NC(=O)[C@H]1c1ccc(F)cc1 | 0.0 |
| N[C@@H]1NC(=O)[C@@H]1c1ccc(F)cc1 | 0.0 |

### C11H17BrN4O4S (±0.3 kcal/mol)

| isomer | relative enthalpy (kcal/mol) |
| --- | --- |
| O=C(N[C@@]12CCN[C@@H]1SCC2)N[C@]1([N+](=O)[O-])[C@H](O)C[C@@H]1Br | 0.0 |
| O=C(N[C@@]12CCN[C@@H]1SCC2)N[C@]1([N+](=O)[O-])[C@@H](O)C[C@@H]1Br | 2.2 |
| O=C(N[C@@]12CCN[C@@H]1SCC2)N[C@@]1([N+](=O)[O-])[C@H](Br)C[C@@H]1O | 2.9 |
| O=C(N[C@@]12CCN[C@H]1SCC2)N[C@@]1([N+](=O)[O-])[C@H](O)C[C@@H]1Br | 11.9 |

### C11H16ClNOS (±0.7 kcal/mol)

| isomer | relative enthalpy (kcal/mol) |
| --- | --- |
| CCN(C)c1cccc(SC)c1[C@@H](O)Cl | 0.0 |
| C=CCc1cc([C@@H](O)CN)sc1[C@@H](C)Cl | 7.9 |

### C9H8N6O2S (±0.8 kcal/mol)

| isomer | relative enthalpy (kcal/mol) |
| --- | --- |
| NS(=O)(=O)c1cncnc1/C=N/c1ccncn1 | 0.0 |
| O=S(=O)(Nc1ccc2nn[nH]c2c1)c1c[nH]cn1 | 4.4 |
| O=C(N[C@@H]1Cc2nccnc2CS1)c1nnno1 | 24.0 |
| Cc1ccc(NC(=O)c2snnc2/C=N/O)nn1 | 41.6 |

### C17H27ClO4 (±0.3 kcal/mol)

| isomer | relative enthalpy (kcal/mol) |
| --- | --- |
| O=C(Cl)[C@@H]1COCC[C@@H]1CC[C@H]1OC[C@@H]2CCCCC[C@H]2O1 | 0.0 |
| O=C(Cl)[C@@H]1COCC[C@H]1CC[C@@H]1OC[C@H]2CCCCC[C@@H]2O1 | 2.4 |
| O=C(Cl)[C@@H]1COCC[C@@H]1CC[C@@H]1OC[C@@H]2CCCCC[C@H]2O1 | 5.6 |
| O=C(Cl)[C@@H]1COCC[C@@H]1CC[C@H]1OC[C@@H]2CCCCC[C@@H]2O1 | 6.7 |

### C4H7N3S2 (±0.4 kcal/mol)

| isomer | relative enthalpy (kcal/mol) |
| --- | --- |
| CSc1n[nH]c(SC)n1 | 0.0 |
| CC(C)Sc1nnsn1 | 10.2 |
| C[C@@H](N)c1snnc1S | 12.2 |
| NCCSc1cnns1 | 19.4 |

### C7H9F2NO3 (±0.6 kcal/mol)

| isomer | relative enthalpy (kcal/mol) |
| --- | --- |
| CC(=O)N[C@@H]1COC(=O)[C@H]1C(F)F | 0.0 |
| CCc1onc(C(F)F)c1OCO | 63.6 |

### C14H20OSi (±0.3 kcal/mol)

| isomer | relative enthalpy (kcal/mol) |
| --- | --- |
| Cc1ccc([C@@H](C=O)/C=C/[Si](C)(C)C)cc1 | 0.0 |
| Cc1ccc([C@@H](C=O)/C=C\[Si](C)(C)C)cc1 | 1.9 |